## Geometry of C#CC/N=C\C=C\c1ccncc1, C11H10N2, calculated (gas phase, Å, at the energy minimum)

23
C#CC/N=C\C=C\c1ccncc1 C11H10N2
C 2.088 2.063 -2.605
C 1.896 2.598 -1.542
C 1.667 3.213 -0.234
N 2.311 2.473 0.858
C 1.817 1.339 1.178
C 0.680 0.645 0.583
C 0.289 -0.549 1.058
C -0.820 -1.358 0.552
C -1.171 -2.534 1.212
C -2.226 -3.301 0.732
N -2.943 -2.981 -0.347
C -2.600 -1.853 -0.980
C -1.567 -1.021 -0.580
H 2.267 1.600 -3.544
H 0.591 3.308 -0.062
H 2.082 4.218 -0.238
H 2.307 0.817 1.998
H 0.170 1.099 -0.255
H 0.833 -0.971 1.897
H -0.628 -2.852 2.092
H -2.507 -4.216 1.236
H -3.186 -1.606 -1.855
H -1.349 -0.132 -1.154

Rotational constants (GHz): 1.853, 0.352, 0.309